# Isomers, calculated (isolated molecules, 298.15 K)

## C7H9Cl (±0.18 kcal/mol)

isomer	ΔH relative to the lowest isomer listed (kcal/mol)
C#CCC/C=C/CCl	0.0
C#CCC/C=C\CCl	1.1

## C9H9F4N (±0.6 kcal/mol)

isomer	ΔH relative to the lowest isomer listed (kcal/mol)
N[C@H](F)Cc1ccc(C(F)(F)F)cc1	0.0
Nc1ccc(C[C@H](F)C(F)(F)F)cc1	5.5
N[C@H](CF)c1ccc(C(F)(F)F)cc1	9.4
C[C@H](CF)c1cnccc1C(F)(F)F	15.1
CN(C)c1cccc(F)c1C(F)(F)F	28.2

## C11H12N2O3 (±0.3 kcal/mol)

isomer	ΔH relative to the lowest isomer listed (kcal/mol)
CC(=O)Nc1cccc(/C=C/C[N+](=O)[O-])c1	0.0
CC(=O)Nc1cccc(/C=C\C[N+](=O)[O-])c1	0.5

## C6H8O5 (±0.2 kcal/mol)

isomer	ΔH relative to the lowest isomer listed (kcal/mol)
O=C(O)[C@H]1CO[C@H](C(=O)O)C1	0.0
O=C(O)[C@H]1CO[C@@H](C(=O)O)C1	0.1

## C15H25F2NO2S2 (±0.3 kcal/mol)

isomer	ΔH relative to the lowest isomer listed (kcal/mol)
CCO[C@]12CSCC[C@H]1CCO[C@@]1(CNC(F)F)CCS[C@@H]12	0.0
CCO[C@]12CSCC[C@@H]1CCO[C@]1(CNC(F)F)CCS[C@H]12	0.5
CCO[C@]12CSCC[C@H]1CCO[C@]1(CNC(F)F)CCS[C@@H]12	1.3
CCO[C@]12CSCC[C@H]1CCO[C@]1(CNC(F)F)CCS[C@H]12	3.3

## C4H6N2 (±0.3 kcal/mol)

isomer	ΔH relative to the lowest isomer listed (kcal/mol)
C[C@H]1N[C@@H]1C#N	0.0
C[C@H]1CN1C#N	7.1
N#CCN1CC1	9.2
C#CC(=N)CN	20.1
C#C[C@H]1N[C@@H]1N	36.2
C#CC/N=N/C	44.8

## C7H10ClN3S (±0.2 kcal/mol)

isomer	ΔH relative to the lowest isomer listed (kcal/mol)
CSCc1nn[nH]c1/C(C)=C/Cl	0.0
CSCc1nn[nH]c1/C(C)=C\Cl	0.2

## C5H5F3O4 (±0.5 kcal/mol)

isomer	ΔH relative to the lowest isomer listed (kcal/mol)
O=C(O)C(CC(F)(F)F)C(=O)O	0.0
O=C(O)CC(=O)COC(F)(F)F	20.7
O=C(O)OC1(OC(F)(F)F)CC1	37.5